**Conformers of CCCNC(=O)NCCO, calculated (gas phase, atoms numbered as in the SMILES, hydrogens last, ±0.4 kJ/mol)**

| conformer | shape | energy above the lowest (kJ/mol) |
| --- | --- | --- |
| 1 | C1-C2-C3-N4 -61°; C2-C3-N4-C5 -73°; C3-N4-C5-O6 -13°; N4-C5-N7-C8 166°; C5-N7-C8-C9 74°; hydrogen bond O10-H···O6 1.84 Å | 0.0 |
| 2 | C1-C2-C3-N4 63°; C2-C3-N4-C5 -106°; C3-N4-C5-O6 5°; N4-C5-N7-C8 -166°; C5-N7-C8-C9 -77°; hydrogen bond O10-H···O6 1.84 Å | 1.6 |
| 3 | C1-C2-C3-N4 -62°; C2-C3-N4-C5 -74°; C3-N4-C5-O6 -12°; N4-C5-N7-C8 167°; C5-N7-C8-C9 -79° | 3.1 |
| 4 | C1-C2-C3-N4 -62°; C2-C3-N4-C5 -76°; C3-N4-C5-O6 -9°; N4-C5-N7-C8 25°; C5-N7-C8-C9 -100°; hydrogen bond N4-H···O10 2.01 Å | 4.9 |
| 5 | C1-C2-C3-N4 -62°; C2-C3-N4-C5 -75°; C3-N4-C5-O6 -12°; N4-C5-N7-C8 168°; C5-N7-C8-C9 86° | 5.5 |